Isomers (computed, gas phase, 298.15 K):

C7H8F3NO (±0.02 eV)

isomer	enthalpy above the lowest of these (eV)
N[C@H](Cc1ccco1)C(F)(F)F	0.370
C=CCC[C@](O)(C#N)C(F)(F)F	0.980
N#C[C@H]1CC[C@H](OC(F)(F)F)C1	0.000
N[C@@H]1C=C[C@H](OC(F)(F)F)C=C1	0.893
CC(=O)NC1=C[C@H](C(F)(F)F)C1	0.530

C5H5BrO4 (±0.009 eV)

isomer	enthalpy above the lowest of these (eV)
O=C(O)[C@H]1C[C@@H](Br)C(=O)O1	0.004
O=C1O[C@H](C(=O)O)C[C@H]1Br	0.000

C6H10O2S (±0.008 eV)

isomer	enthalpy above the lowest of these (eV)
C#CCC[C@H](O)[C@H](O)S	0.000
C#CCC[C@H](O)[C@@H](O)S	0.023

C9H13ClFNO2S (±0.011 eV)

isomer	enthalpy above the lowest of these (eV)
CS[C@]1(Cl)C[C@@H]2OCC[C@]2(F)[C@H]1C(N)=O	0.000
CS[C@]1(Cl)C[C@H]2OCC[C@@]2(F)[C@@H]1C(N)=O	0.031
CS[C@]1(Cl)C[C@H]2OCC[C@]2(F)[C@@H]1C(N)=O	0.552
CS[C@]1(Cl)C[C@H]2OCC[C@]2(F)[C@H]1C(N)=O	0.458

C10H16F2O3 (±0.03 eV)

isomer	enthalpy above the lowest of these (eV)
CO[C@H]1CC[C@H](C(C)=O)[C@]1(CO)C(F)F	0.320
O=C[C@H]([C@@H](O)F)[C@]1(O)CCC[C@@H](F)CC1	0.000

C10H13NO4S (±0.03 eV)

isomer	enthalpy above the lowest of these (eV)
CS(=O)(=O)c1cccc(C(=O)OCCN)c1	0.135
COc1cccc(C(=O)NCS(C)(=O)=O)c1	0.234
CS(=O)(=O)COC(=O)c1cccc(CN)c1	0.243
CS(=O)(=O)CNC(=O)c1cccc(CO)c1	0.000
CS(=O)(=O)c1cccc(C(=O)NCCO)c1	0.051

C10H17NO (±0.02 eV)

isomer	enthalpy above the lowest of these (eV)
NC[C@H]1CCC(=O)[C@@H](C2CC2)C1	0.156
CC(=O)N/C=C\[C@H]1C[C@@H]1C(C)C	0.000

C7H11ClO (±0.008 eV)

isomer	enthalpy above the lowest of these (eV)
C=CCC/C(O)=C/CCl	0.000
C=CCC/C(O)=C\CCl	0.063